**Bond strengths, computed (isolated molecules, 298.15 K, from a machine-learned potential, ±0.02 eV)**

**NC1CCN(C2CC2)C(=O)C1**

bond	radicals formed	bond dissociation enthalpy (eV)
C-H	NC1CCN(C2[CH]C2)C(=O)C1 + hydrogen atom ([H])	4.732
C-H	NC1CCN([C]2CC2)C(=O)C1 + hydrogen atom ([H])	4.419
N-H	[NH]C1CCN(C2CC2)C(=O)C1 + hydrogen atom ([H])	4.372
C-H	NC1[CH]CN(C2CC2)C(=O)C1 + hydrogen atom ([H])	4.372
C-N	NC1CC[N]C(=O)C1 + [CH]1CC1	4.363
C-H	NC1[CH]C(=O)N(C2CC2)CC1 + hydrogen atom ([H])	4.118
C-H	NC1C[CH]N(C2CC2)C(=O)C1 + hydrogen atom ([H])	3.977
C-H	N[C]1CCN(C2CC2)C(=O)C1 + hydrogen atom ([H])	3.957
C-N	amino radical ([NH2]) + O=C1C[CH]CCN1C1CC1	3.756

**NC1CCN(CO)C(=O)C1**

bond	radicals formed	bond dissociation enthalpy (eV)
O-H	NC1CCN(C[O])C(=O)C1 + hydrogen atom ([H])	4.645
N-H	[NH]C1CCN(CO)C(=O)C1 + hydrogen atom ([H])	4.405
C-H	NC1[CH]CN(CO)C(=O)C1 + hydrogen atom ([H])	4.374
C-N	NC1CC[N]C(=O)C1 + [CH2]O	4.131
C-H	NC1[CH]C(=O)N(CO)CC1 + hydrogen atom ([H])	4.114
C-O	[CH2]N1CCC(N)CC1=O + hydroxyl radical ([OH])	4.031
C-H	NC1CCN([CH]O)C(=O)C1 + hydrogen atom ([H])	4.009
C-H	NC1C[CH]N(CO)C(=O)C1 + hydrogen atom ([H])	3.971
C-H	N[C]1CCN(CO)C(=O)C1 + hydrogen atom ([H])	3.959
C-N	amino radical ([NH2]) + O=C1C[CH]CCN1CO	3.760